Computed vibrations (gas phase, harmonic):

NS(=O)(=O)CC(F)(F)F, C2H4F3NO2S:

Frequencies (harmonic, cm-1): 51, 99, 136, 231, 267, 293, 320, 378, 417, 493, 518, 541, 555, 607, 679, 793, 868, 895, 930, 1092, 1114, 1167, 1206, 1286, 1311, 1360, 1436, 1448, 1591, 3101, 3172, 3545, 3663
Zero-point energy: 50.8 kcal/mol
Entropy at 298.15 K (vibrations below 60 cm^-1 counted as 60): 391.6 J/(mol K)
Rotational constants (GHz): 2.705, 0.952, 0.938

NS(=O)(=O)C[C@@H]1CO1, C3H7NO3S:

Frequencies (harmonic, cm-1): 62, 117, 159, 251, 283, 339, 356, 446, 465, 495, 568, 655, 776, 802, 863, 874, 940, 965, 1087, 1100, 1114, 1166, 1176, 1203, 1222, 1276, 1298, 1421, 1440, 1458, 1534, 1602, 3071, 3119, 3136, 3170, 3218, 3528, 3642
Zero-point energy: 72.0 kcal/mol
Entropy at 298.15 K (vibrations below 60 cm^-1 counted as 60): 374.4 J/(mol K)
Rotational constants (GHz): 3.817, 1.175, 1.135